# Calculated electron affinities of radicals (gas phase, 298.15 K, machine-learned potential, ±0.5 kcal/mol)

radical,anion,electron affinity (kcal/mol)
[NH]S(=O)(=O)c1cnsn1,[NH-]S(=O)(=O)c1cnsn1,88.7
NC(O)C[CH]C(=O)O,NC(O)C[CH-]C(=O)O,51.0
NC(O)CCC([O])=O,NC(O)CCC(=O)[O-],90.4
C=Cc1cc(C[O])n[nH]1,C=Cc1cc(C[O-])n[nH]1,46.4
C=CC1=CC(CO)=N[N]1,C=Cc1cc(CO)n[n-]1,71.1
[CH2]C(=O)c1ccc(C#N)[nH]1,[CH2-]C(=O)c1ccc(C#N)[nH]1,60.4
CC(=O)C1=CC=C(C#N)[N]1,CC(=O)c1ccc(C#N)[n-]1,83.9